Relaxed molecules, calculated positions (Å). Atoms in no particular order

atom x y z
C1 -1.186 -0.703 -1.939
C2 -0.371 1.663 0.923
H3 1.429 0.850 -0.785
H4 -1.778 1.417 -0.669
O5 1.343 -2.063 -0.336
H6 0.599 1.108 -2.175
C7 -1.195 0.772 -0.011
N8 -1.873 -1.093 -2.785
C9 1.530 0.310 2.216
H10 0.116 2.452 0.348
H11 -0.368 -2.857 1.227
H12 2.287 -0.242 2.716
B13 0.148 -1.498 -0.048
O14 -0.709 -2.047 0.845
C15 -0.331 -0.189 -0.860
C16 0.658 0.934 1.664
H17 1.778 -1.549 -1.028
H18 -1.895 0.170 0.567
N19 0.857 0.404 -1.494
H20 -1.041 2.160 1.623

SMILES: C#CCC[C@](N)(C#N)B(O)O

---

atom x y z
H1 -2.433 4.267 -1.798
C2 1.347 -0.874 0.182
H3 2.246 -0.244 0.143
C4 0.733 -0.905 -1.217
H5 -0.676 0.506 -2.149
H6 0.076 2.681 0.408
H7 0.429 -3.582 -0.185
C8 1.713 -2.189 0.855
O9 -0.655 -2.673 1.235
O10 0.332 0.039 2.196
H11 1.470 -1.080 -1.999
H12 -1.188 2.114 1.491
C13 -1.882 2.768 -0.421
H14 2.595 -2.626 0.380
H15 -0.019 -1.693 -1.276
C16 -0.591 0.672 0.037
C17 0.591 -3.215 0.827
H18 -0.531 -2.251 2.090
C19 0.045 0.461 -1.336
H20 -1.526 0.100 0.087
H21 0.865 -4.074 1.445
C22 0.354 -0.047 0.989
H23 0.791 1.241 -1.513
H24 -0.685 4.314 -1.201
C25 -0.858 2.114 0.450
H26 -2.868 2.312 -0.427
H27 1.982 -1.971 1.890
C28 -1.656 3.837 -1.182

SMILES: C=CC[C@H]1CC[C@H](CCO)C1=O

---

atom x y z
C1 0.699 0.376 -0.097
O2 3.737 1.569 -3.450
H3 -2.259 -1.870 1.277
H4 0.737 1.395 0.268
C5 1.605 -0.088 -0.964
C6 2.867 0.648 -2.986
H7 3.783 1.442 -4.406
O8 2.300 -0.132 -3.703
H9 -4.483 -0.809 1.714
H10 -0.438 -1.481 0.043
C11 -0.387 -0.449 0.406
N12 -1.239 0.017 1.234
H13 -2.234 0.099 3.653
H14 -3.675 0.831 1.751
H15 -3.027 -1.549 3.640
C16 -2.267 -0.859 1.673
H17 3.694 0.365 -1.085
H18 1.533 -1.108 -1.323
H19 2.660 1.771 -1.192
C20 -3.605 -0.228 1.946
C21 -2.740 -0.667 3.088
C22 2.742 0.726 -1.487

SMILES: O=C(O)C/C=C/C=N/C1CC1

---

atom x y z
H1 -0.463 -0.787 -0.088
N2 0.981 0.673 -0.420
C3 -2.270 -0.060 1.739
C4 0.001 1.681 -0.345
H5 0.243 -0.848 -1.700
H6 2.607 -3.434 -0.541
H7 2.834 0.242 -1.267
C8 -3.099 -0.217 0.709
C9 -0.946 1.778 0.596
H10 -3.924 -0.911 0.758
H11 -2.435 -0.642 2.640
C12 1.446 -1.714 -0.166
H13 1.763 -1.627 0.868
H14 -1.647 2.597 0.504
H15 -2.969 0.346 -0.207
H16 1.710 1.035 -2.383
H17 0.061 2.448 -1.113
C18 1.921 -2.697 -0.930
C19 0.471 -0.682 -0.636
C20 2.056 0.997 -1.340
H21 -0.175 0.292 1.907
H22 2.484 1.961 -1.078
C23 -1.091 0.874 1.779
H24 1.624 -2.789 -1.967
H25 -1.181 1.487 2.681

SMILES: C=CC/C=C\N(C)CC=C

---

atom x y z
H1 -0.782 2.870 1.331
H2 0.844 2.271 0.980
C3 -0.712 0.773 0.864
H4 2.525 -2.248 -2.121
H5 1.264 -3.016 -0.418
N6 1.077 -2.065 -0.686
S7 -0.275 -2.231 1.563
C8 -2.190 0.648 0.528
F9 2.874 -0.654 -0.975
H10 -2.512 -0.387 0.618
N11 0.087 -0.097 0.008
C12 1.979 -1.480 -1.582
H13 -0.316 2.529 -0.332
H14 -2.783 1.255 1.213
H15 -2.381 0.994 -0.488
F16 1.332 -0.686 -2.485
C17 -0.205 2.195 0.702
C18 0.308 -1.390 0.256
H19 -0.547 0.429 1.884
H20 0.412 0.290 -0.863

SMILES: CC(C)NC(=S)NC(F)F

---

atom x y z
H1 0.379 -3.545 0.688
H2 1.011 -3.191 -0.924
C3 -0.261 0.576 -1.439
H4 1.474 -0.004 0.983
C5 0.201 -2.976 -0.225
C6 -0.357 2.941 -0.826
H7 -0.222 5.779 1.531
C8 0.129 -1.479 0.083
C9 -0.123 -0.745 -1.219
C10 -0.261 4.958 0.859
H11 -1.110 -0.205 1.360
C12 -0.302 4.020 0.097
H13 2.283 -1.227 0.008
C14 1.464 -1.056 0.707
H15 1.654 -1.645 1.606
H16 -1.965 -1.566 0.644
H17 -0.017 1.424 0.570
H18 -0.441 0.891 -2.462
C19 -1.016 -1.250 1.076
H20 -0.206 -1.380 -2.095
H21 -0.541 3.193 -1.864
H22 -0.842 -1.834 1.981
H23 -0.733 -3.327 -0.667
C24 -0.198 1.650 -0.471

SMILES: C#C/C=C/C=C\C(C)(C)C